Geometry and vibrations of CC(C)(C)C[C@H](C=O)B(O)O, C7H15BO3, calculated (gas phase, Å, at the energy minimum)

26
C7H15BO3
C 0.8349 -0.1073 -1.9252
C 1.2043 0.2053 -0.4769
C 2.2290 1.3377 -0.4587
C 1.8274 -1.0319 0.1671
C -0.0190 0.6682 0.3312
C -1.2093 -0.2915 0.3675
C -2.1499 -0.1298 -0.7893
O -3.1186 -0.8374 -0.9775
B -2.0482 -0.2984 1.7286
O -1.4646 0.2029 2.8498
O -3.2907 -0.8330 1.7976
H 0.4047 0.7653 -2.4199
H 1.7230 -0.4033 -2.4851
H 0.1191 -0.9282 -1.9945
H 3.1292 1.0554 -1.0060
H 1.8208 2.2385 -0.9198
H 2.5180 1.5825 0.5643
H 2.0875 -0.8371 1.2085
H 1.1547 -1.8900 0.1408
H 2.7376 -1.3163 -0.3624
H 0.3073 0.8722 1.3513
H -0.3597 1.6280 -0.0735
H -0.8668 -1.3336 0.3158
H -1.9458 0.7100 -1.4761
H -2.0358 0.1021 3.6147
H -3.5890 -1.1304 0.9278

Vibrational wavenumbers, cm⁻¹: 33, 69, 73, 118, 167, 221, 224, 245, 272, 299, 303, 315, 350, 378, 401, 412, 440, 488, 560, 625, 634, 744, 752, 782, 870, 936, 949, 953, 960, 971, 1025, 1033, 1044, 1090, 1109, 1122, 1157, 1199, 1249, 1276, 1293, 1350, 1361, 1385, 1403, 1404, 1419, 1431, 1450, 1488, 1489, 1492, 1496, 1516, 1517, 1525, 1743, 2944, 3005, 3014, 3021, 3024, 3029, 3086, 3096, 3098, 3100, 3102, 3103, 3106, 3724, 3852
Zero-point energy: 140.0 kcal/mol
Entropy at 298.15 K (vibrations below 60 cm^-1 counted as 60): 463.2 J/(mol K)
Rotational constants (GHz): 1.602, 0.679, 0.543